Bond strengths, computed (gas phase, 298.15 K, ±0.5 kcal/mol)

N#CCCC=NO

bond,radicals formed,bond dissociation enthalpy (kcal/mol)
C-C,[C]#N + [CH2]CC=NO,121.1
C-H,N#CCC[C]=NO + [H] (hydrogen atom),104.8
C-C,[CH2]CC#N + [CH]=NO,98.0
C-H,N#C[CH]CC=NO + [H] (hydrogen atom),94.1
C-H,N#CC[CH]C=NO + [H] (hydrogen atom),86.5
O-H,N#CCCC=N[O] + [H] (hydrogen atom),85.2
C-C,[CH2]C#N + [CH2]C=NO,68.7
N-O,[N]=CCCC#N + [OH] (hydroxyl radical),62.3

N#Cc1ccc(C(CCF)=NO)cc1

bond,radicals formed,bond dissociation enthalpy (kcal/mol)
C-C,[C]#N + ON=C(CCF)c1cc[c]cc1,133.9
C-H,N#Cc1[c]cc(C(CCF)=NO)cc1 + [H] (hydrogen atom),114.5
C-H,N#Cc1c[c]c(C(CCF)=NO)cc1 + [H] (hydrogen atom),113.3
C-F,[CH2]CC(=NO)c1ccc(C#N)cc1 + [F] (fluorine atom),113.3
C-C,N#Cc1cc[c]cc1 + ON=[C]CCF,110.8
C-H,N#Cc1ccc(C(C[CH]F)=NO)cc1 + [H] (hydrogen atom),101.1
C-C,N#Cc1ccc([C]=NO)cc1 + [CH2]CF,95.7
C-H,N#Cc1ccc(C([CH]CF)=NO)cc1 + [H] (hydrogen atom),90.4
O-H,N#Cc1ccc(C(CCF)=N[O])cc1 + [H] (hydrogen atom),84.4
C-C,[CH2]C(=NO)c1ccc(C#N)cc1 + [CH2]F,79.5
N-O,[N]=C(CCF)c1ccc(C#N)cc1 + [OH] (hydroxyl radical),64.7

N#Cc1ccc(CC=NO)cc1

bond,radicals formed,bond dissociation enthalpy (kcal/mol)
C-C,[C]#N + ON=CCc1cc[c]cc1,134.0
C-H,N#Cc1[c]cc(CC=NO)cc1 + [H] (hydrogen atom),114.5
C-H,N#Cc1c[c]c(CC=NO)cc1 + [H] (hydrogen atom),113.4
C-H,N#Cc1ccc(C[C]=NO)cc1 + [H] (hydrogen atom),105.2
C-C,N#Cc1cc[c]cc1 + [CH2]C=NO,88.8
O-H,N#Cc1ccc(CC=N[O])cc1 + [H] (hydrogen atom),84.8
C-C,[CH2]c1ccc(C#N)cc1 + [CH]=NO,83.9
C-H,N#Cc1ccc([CH]C=NO)cc1 + [H] (hydrogen atom),79.8
N-O,[N]=CCc1ccc(C#N)cc1 + [OH] (hydroxyl radical),62.3

NC(=O)C(CC1CC1)=NO

bond,radicals formed,bond dissociation enthalpy (kcal/mol)
N-H,[NH]C(=O)C(CC1CC1)=NO + [H] (hydrogen atom),115.2
C-H,NC(=O)C(CC1[CH]C1)=NO + [H] (hydrogen atom),108.7
C-H,NC(=O)C(C[C]1CC1)=NO + [H] (hydrogen atom),107.2
C-N,[NH2] (amino radical) + O=[C]C(CC1CC1)=NO,102.4
C-C,NC(=O)[C]=NO + [CH2]C1CC1,99.4
C-C,N[C]=O + ON=[C]CC1CC1,95.1
C-H,NC(=O)C([CH]C1CC1)=NO + [H] (hydrogen atom),88.3
C-C,[CH2]C(=NO)C(N)=O + [CH]1CC1,86.1
O-H,NC(=O)C(CC1CC1)=N[O] + [H] (hydrogen atom),84.5
N-O,[N]=C(CC1CC1)C(N)=O + [OH] (hydroxyl radical),62.6